Computed positions (Å), relaxed molecules. Atoms in no particular order

Positions:
N1 2.577 -2.467 -0.686
H2 -3.492 1.593 0.787
H3 1.083 1.332 -1.074
C4 0.870 -1.370 0.731
C5 -1.829 0.321 0.338
H6 -2.286 -0.584 0.711
O7 0.100 -0.952 -0.292
H8 2.174 -2.041 -1.510
H9 -2.398 3.637 -0.072
H10 3.295 -1.843 -0.342
H11 0.801 -3.344 -0.053
C12 0.083 1.409 -0.674
C13 1.554 -2.657 0.334
C14 -0.592 2.624 -0.631
C15 -0.550 0.279 -0.186
H16 2.007 -3.094 1.218
C17 -1.878 2.691 -0.105
C18 -2.494 1.541 0.378
S19 1.082 -0.589 2.139
H20 -0.112 3.515 -1.009

SMILES: NCC(=S)Oc1ccccc1

---

Positions:
O1 1.939 -0.952 -2.794
F2 0.114 -2.692 3.930
O3 1.344 2.362 -3.063
C4 -0.917 1.911 -0.456
H5 -0.874 -3.544 1.705
C6 0.698 1.958 -2.138
H7 -1.178 -2.132 -0.322
C8 0.165 0.179 1.755
H9 1.665 0.466 -0.927
C10 0.752 0.562 -1.508
H11 -0.402 3.646 -1.544
C12 -0.044 -1.934 2.838
C13 0.336 -0.604 2.889
H14 0.746 -0.198 3.801
C15 -0.514 0.454 -0.661
H16 -1.292 0.031 -1.300
N17 0.844 -0.463 -2.592
C18 -0.377 -0.364 0.590
C19 -0.586 -2.504 1.701
O20 -1.708 2.350 0.331
C21 -0.751 -1.705 0.576
O22 -0.181 -0.714 -3.207
N23 -0.222 2.665 -1.394
H24 0.441 1.225 1.792

SMILES: O=C1NC(=O)[C@H](c2ccc(F)cc2)[C@H]1[N+](=O)[O-]

---

Positions:
H1 -0.157 -2.039 0.646
C2 -0.140 0.521 -0.230
H3 0.865 -1.948 -0.793
H4 -1.436 1.524 1.075
O5 -0.014 1.021 -1.334
H6 2.429 0.045 -1.140
O7 -3.767 0.191 0.136
H8 -1.539 -0.213 1.249
C9 2.348 0.269 -0.079
C10 1.002 -0.187 0.457
H11 1.588 -2.237 0.791
H12 2.483 1.341 0.046
C13 -1.455 0.583 0.514
C14 -2.734 0.600 -0.314
O15 -2.646 1.129 -1.534
C16 0.803 -1.696 0.265
H17 -1.704 1.305 -1.727
H18 0.923 0.036 1.525
H19 3.151 -0.245 0.447

SMILES: CC(C)C(=O)CC(=O)O